# Deprotonation enthalpies of NC(C(=O)OCS)C1CC1 (computed, isolated molecules, 298.15 K, ±0.5 kcal/mol)

| ion formed | atom | deprotonation enthalpy (kcal/mol) |
| --- | --- | --- |
| NC(C(=O)OC[S-])C1CC1 | S | 343.6 |
| N[C-](C(=O)OCS)C1CC1 | C | 362.0 |
| [NH-]C(C(=O)OCS)C1CC1 | N | 380.7 |